# Electron affinities of radicals (calculated, isolated molecules, 298.15 K, from a machine-learned potential, ±3 kJ/mol)

| radical | anion | electron affinity (kJ/mol) |
| --- | --- | --- |
| CN(Cc1ccco1)C(=O)[CH]C(F)F | CN(Cc1ccco1)C(=O)[CH-]C(F)F | 235 |
| COC([N]C(=O)c1ccccc1)C(C)(CS(C)(=O)=O)c1nnns1 | COC([N-]C(=O)c1ccccc1)C(C)(CS(C)(=O)=O)c1nnns1 | 387 |
| COC(NC(=O)c1ccccc1)C(C)([CH]S(C)(=O)=O)c1nnns1 | COC(NC(=O)c1ccccc1)C(C)([CH-]S(C)(=O)=O)c1nnns1 | 283 |
| [CH2]S(=O)(=O)CC(C)(c1nnns1)C(NC(=O)c1ccccc1)OC | [CH2-]S(=O)(=O)CC(C)(c1nnns1)C(NC(=O)c1ccccc1)OC | 296 |
| N#CC=CC=C[S] | N#CC=CC=C[S-] | 287 |
| CSC1(N[O])CC(C(=O)CSc2cnnc3ccccc23)CS1 | CSC1(N[O-])CC(C(=O)CSc2cnnc3ccccc23)CS1 | 166 |
| CSC1(NO)C[C](C(=O)CSc2cnnc3ccccc23)CS1 | CSC1(NO)C[C-](C(=O)CSc2cnnc3ccccc23)CS1 | 273 |
| CSC1(NO)CC(C(=O)[CH]Sc2cnnc3ccccc23)CS1 | CSC1(NO)CC(C(=O)[CH-]Sc2cnnc3ccccc23)CS1 | 289 |